# Conformers of C=C(C)/C=C/[C@@H](C=O)C(C)C, computed (isolated molecules, atoms numbered as in the SMILES, hydrogens last, from a machine-learned potential, ±0.1 kcal/mol)

conformer	shape	ΔE (kcal/mol)
1	C1-C2-C4-C5 -179°; C4-C5-C6-C7 107°; C5-C6-C7-O8 104°; C5-C6-C9-C10 177°	0.00
2	C1-C2-C4-C5 -179°; C4-C5-C6-C7 115°; C5-C6-C7-O8 130°; C5-C6-C9-C10 -52°	0.41
3	C1-C2-C4-C5 -180°; C4-C5-C6-C7 -91°; C5-C6-C7-O8 -108°; C5-C6-C9-C10 -176°	1.08
4	C1-C2-C4-C5 180°; C4-C5-C6-C7 135°; C5-C6-C7-O8 23°; C5-C6-C9-C10 176°	1.68